Calculated enthalpies of homolysis (gas phase, 298.15 K, ±0.4 kcal/mol)

**C=CC(N)CCO**

bond,radicals formed,enthalpy of homolysis (kcal/mol)
C-C,[CH]=C + N[CH]CCO,95.2
C-N,C=C[CH]CCO + [NH2],75.1
C-C,C=C[CH]N + [CH2]CO,70.7
C-C,[CH2]C(N)C=C + [CH2]O,89.5
C-O,[CH2]CC(N)C=C + [OH],96.6
C-H,[CH]=CC(N)CCO + [H],111.2
C-H,C=[C]C(N)CCO + [H],108.6
C-H,C=C[C](N)CCO + [H],77.4
N-H,C=CC([NH])CCO + [H],101.6
C-H,C=CC(N)[CH]CO + [H],101.3
C-H,C=CC(N)C[CH]O + [H],92.9
O-H,C=CC(N)CC[O] + [H],107.1

**C=CCC(N)C(F)F**

bond,radicals formed,enthalpy of homolysis (kcal/mol)
C-C,[CH]=C + [CH2]C(N)C(F)F,101.8
C-C,[CH2]C=C + N[CH]C(F)F,69.8
C-N,C=CC[CH]C(F)F + [NH2],89.4
C-C,C=CC[CH]N + F[CH]F,89.2
C-F,C=CCC(N)[CH]F + [F],122.2
C-H,[CH]=CCC(N)C(F)F + [H],111.5
C-H,C=[C]CC(N)C(F)F + [H],108.1
C-H,C=C[CH]C(N)C(F)F + [H],87.5
C-H,C=CC[C](N)C(F)F + [H],92.0
N-H,C=CCC([NH])C(F)F + [H],102.9
C-H,C=CCC(N)[C](F)F + [H],102.6

**C=CCC(N)CBr**

bond,radicals formed,enthalpy of homolysis (kcal/mol)
C-C,[CH]=C + [CH2]C(N)CBr,101.8
C-C,[CH2]C=C + N[CH]CBr,63.6
C-N,C=CC[CH]CBr + [NH2],84.5
C-C,C=CC[CH]N + [CH2]Br,83.9
C-Br,[CH2]C(N)CC=C + [Br],73.4
C-H,[CH]=CCC(N)CBr + [H],111.6
C-H,C=[C]CC(N)CBr + [H],108.0
C-H,C=C[CH]C(N)CBr + [H],86.3
C-H,C=CC[C](N)CBr + [H],85.0
N-H,C=CCC([NH])CBr + [H],101.6
C-H,C=CCC(N)[CH]Br + [H],99.6

**C=CCC(N)CC(=O)O**

bond,radicals formed,enthalpy of homolysis (kcal/mol)
C-C,[CH]=C + [CH2]C(N)CC(=O)O,102.0
C-C,[CH2]C=C + N[CH]CC(=O)O,69.3
C-N,C=CC[CH]CC(=O)O + [NH2],88.9
C-C,C=CC[CH]N + [CH2]C(=O)O,80.8
C-C,[CH2]C(N)CC=C + O=[C]O,95.9
C-O,C=CCC(N)C[C]=O + [OH],111.1
C-H,[CH]=CCC(N)CC(=O)O + [H],111.5
C-H,C=[C]CC(N)CC(=O)O + [H],108.1
C-H,C=C[CH]C(N)CC(=O)O + [H],87.7
C-H,C=CC[C](N)CC(=O)O + [H],92.1
N-H,C=CCC([NH])CC(=O)O + [H],102.2
C-H,C=CCC(N)[CH]C(=O)O + [H],96.2
O-H,C=CCC(N)CC([O])=O + [H],110.4

**C=CCC(N)CC1CC1**

bond,radicals formed,enthalpy of homolysis (kcal/mol)
C-C,[CH]=C + [CH2]C(N)CC1CC1,101.3
C-C,[CH2]C=C + N[CH]CC1CC1,68.3
C-N,C=CC[CH]CC1CC1 + [NH2],87.1
C-C,C=CC[CH]N + [CH2]C1CC1,79.5
C-C,[CH2]C(N)CC=C + [CH]1CC1,99.5
C-H,[CH]=CCC(N)CC1CC1 + [H],111.0
C-H,C=[C]CC(N)CC1CC1 + [H],107.6
C-H,C=C[CH]C(N)CC1CC1 + [H],86.5
C-H,C=CC[C](N)CC1CC1 + [H],91.1
N-H,C=CCC([NH])CC1CC1 + [H],100.6
C-H,C=CCC(N)[CH]C1CC1 + [H],97.7
C-H,C=CCC(N)C[C]1CC1 + [H],106.0
C-H,C=CCC(N)CC1[CH]C1 + [H],107.9

**C=CCC(N)CCC**

bond,radicals formed,enthalpy of homolysis (kcal/mol)
C-C,[CH]=C + [CH2]C(N)CCC,101.8
C-C,[CH2]C=C + CCC[CH]N,69.2
C-N,C=CC[CH]CCC + [NH2],87.2
C-C,C=CC[CH]N + [CH2]CC,82.3
C-C,[CH2]C(N)CC=C + [CH2]C,89.9
C-C,[CH2]CC(N)CC=C + [CH3],89.1
C-H,[CH]=CCC(N)CCC + [H],111.4
C-H,C=[C]CC(N)CCC + [H],107.6
C-H,C=C[CH]C(N)CCC + [H],87.4
C-H,C=CC[C](N)CCC + [H],91.2
N-H,C=CCC([NH])CCC + [H],100.5
C-H,C=CCC(N)[CH]CC + [H],100.0
C-H,C=CCC(N)C[CH]C + [H],98.4
C-H,[CH2]CCC(N)CC=C + [H],101.8

**C=CCC(N)CF**

bond,radicals formed,enthalpy of homolysis (kcal/mol)
C-C,[CH]=C + [CH2]C(N)CF,100.7
C-C,[CH2]C=C + N[CH]CF,67.3
C-N,C=CC[CH]CF + [NH2],87.9
C-C,C=CC[CH]N + [CH2]F,85.0
C-F,[CH2]C(N)CC=C + [F],114.3
C-H,[CH]=CCC(N)CF + [H],111.5
C-H,C=[C]CC(N)CF + [H],107.7
C-H,C=C[CH]C(N)CF + [H],87.8
C-H,C=CC[C](N)CF + [H],90.5
N-H,C=CCC([NH])CF + [H],101.4
C-H,C=CCC(N)[CH]F + [H],100.0

**C=CCC(N)CS**

bond,radicals formed,enthalpy of homolysis (kcal/mol)
C-C,[CH]=C + [CH2]C(N)CS,101.6
C-C,[CH2]C=C + N[CH]CS,67.9
C-N,C=CC[CH]CS + [NH2],86.7
C-C,C=CC[CH]N + [CH2]S,77.7
C-S,[CH2]C(N)CC=C + [SH],77.2
C-H,[CH]=CCC(N)CS + [H],112.3
C-H,C=[C]CC(N)CS + [H],108.3
C-H,C=C[CH]C(N)CS + [H],87.2
C-H,C=CC[C](N)CS + [H],90.3
N-H,C=CCC([NH])CS + [H],101.5
C-H,C=CCC(N)[CH]S + [H],94.2
S-H,C=CCC(N)C[S] + [H],87.0